Calculated conformers of CP(C)N(CCO)C(=O)[C@H]1CNC[C@@](CO)(C(N)=O)C1 (gas phase, atoms numbered as in the SMILES, hydrogens last, machine-learned potential, ±0.4 kJ/mol)

{"conformer": "1", "shape": "C1-P2-N4-C5 55°; P2-N4-C5-C6 106°; N4-C5-C6-O7 -180°; C5-C6-O7-H31 -76°; P2-N4-C8-O9 175°; hydrogen bond O16-H···O19 2.11 Å; hydrogen bond N18-H···N12 2.17 Å", "delta_e_kj_per_mol": 0.0}
{"conformer": "2", "shape": "C1-P2-N4-C5 -132°; P2-N4-C5-C6 -87°; N4-C5-C6-O7 55°; C5-C6-O7-H31 51°; P2-N4-C8-O9 -4°; C8 on C10 equatorial; C15 on C14 axial; C17 on C14 equatorial; hydrogen bond O16-H···O19 1.92 Å", "delta_e_kj_per_mol": 4.5}
{"conformer": "3", "shape": "C1-P2-N4-C5 -92°; P2-N4-C5-C6 83°; N4-C5-C6-O7 55°; C5-C6-O7-H31 -70°; P2-N4-C8-O9 -9°; C8 on C10 equatorial; C15 on C14 axial; C17 on C14 equatorial; hydrogen bond O16-H···O19 2.03 Å", "delta_e_kj_per_mol": 7.7}
{"conformer": "4", "shape": "C1-P2-N4-C5 -55°; P2-N4-C5-C6 -115°; N4-C5-C6-O7 67°; C5-C6-O7-H31 -173°; P2-N4-C8-O9 -173°; C8 on C10 equatorial; C15 on C14 axial; C17 on C14 equatorial; hydrogen bond O16-H···N12 2.00 Å", "delta_e_kj_per_mol": 7.9}
{"conformer": "5", "shape": "C1-P2-N4-C5 -54°; P2-N4-C5-C6 -106°; N4-C5-C6-O7 -178°; C5-C6-O7-H31 74°; P2-N4-C8-O9 -175°; hydrogen bond O16-H···O19 1.98 Å", "delta_e_kj_per_mol": 15.3}